Conformers, computed (gas phase, atoms numbered as in the SMILES, hydrogens last, ±0.4 kJ/mol)

Fc1ccc([C@H]2N[C@H]2c2ccco2)cc1

| conformer | shape | ΔE (kJ/mol) |
| --- | --- | --- |
| 1 | C4-C5-C6-N7 -175°; N7-C8-C9-C10 -11° | 0.00 |
| 2 | C4-C5-C6-N7 -3°; N7-C8-C9-C10 103° | 4.78 |
| 3 | C4-C5-C6-N7 50°; N7-C8-C9-C10 -164° | 7.01 |
| 4 | C4-C5-C6-N7 -140°; N7-C8-C9-C10 -11° | 9.08 |

Fc1ccc([C@H]2N[C@H]2c2cccs2)cc1

| conformer | shape | ΔE (kJ/mol) |
| --- | --- | --- |
| 1 | C4-C5-C6-N7 -19°; N7-C8-C9-C10 -36° | 0.00 |
| 2 | C4-C5-C6-N7 -146°; N7-C8-C9-C10 -142° | 0.63 |
| 3 | C4-C5-C6-N7 -153°; N7-C8-C9-C10 -12° | 1.79 |

Fc1ccc([C@H]2N[C@@H]2c2cccs2)cc1

| conformer | shape | ΔE (kJ/mol) |
| --- | --- | --- |
| 1 | C4-C5-C6-N7 -12°; N7-C8-C9-C10 138° | 0.00 |
| 2 | C4-C5-C6-N7 171°; N7-C8-C9-C10 -84° | 3.44 |
| 3 | C4-C5-C6-N7 -14°; N7-C8-C9-C10 55° | 4.38 |
| 4 | C4-C5-C6-N7 -104°; N7-C8-C9-C10 1° | 9.05 |
| 5 | C4-C5-C6-N7 -119°; N7-C8-C9-C10 79° | 16.13 |

N#C[C@H]1N[C@@H]1C(=O)O

| conformer | shape | ΔE (kJ/mol) |
| --- | --- | --- |
| 1 | N4-C5-C6-O7 -21°; C5-C6-O8-H12 180° | 0.00 |
| 2 | N4-C5-C6-O7 155°; C5-C6-O8-H12 -179° | 8.08 |
| 3 | N4-C5-C6-O7 -43°; C5-C6-O8-H12 180° | 10.73 |
| 4 | N4-C5-C6-O7 176°; C5-C6-O8-H12 8°; hydrogen bond O8-H···N4 2.02 Å | 11.77 |
| 5 | N4-C5-C6-O7 142°; C5-C6-O8-H12 180° | 11.92 |